Calculated forces (±0.9 kJ/mol/Å), one bond to hydrogen stretched or pressed. Atoms in the order of the SMILES, hydrogens last

molecule,bond,relaxed length (Å),length (Å),"force on H, away from its neighbour (kJ/mol/Å)",energy above the relaxed shape (kJ/mol)
C=C[C@H](C[C@@H](C=C)C(=O)O)OC(C)=O,C13–H27,1.084,1.302,-399.3,53.3
CC(=O)NCC=[N+]=[N-],C1–H10,1.088,1.414,-437.2,96.4
CC(=O)C[C@H](C=O)/C=C\C(F)F,C4–H16,1.093,1.006,353.4,14.2